A relaxed molecule, calculated positions (Å). Atoms in the order of the SMILES, hydrogens last

atom  x (Å)   y (Å)   z (Å)
C1    -1.613  -1.871  -2.004
C2    -1.199  -0.783  -1.694
C3    -0.660  0.513   -1.287
C4    0.699   0.386   -0.615
C5    1.227   1.676   0.037
O6    1.487   2.783   -0.352
N7    1.279   1.076   1.265
C8    0.801   -0.230  0.816
C9    -0.474  -0.688  1.477
Cl10  -0.162  -1.008  3.208
H11   -1.989  -2.821  -2.293
H12   -0.548  1.157   -2.159
H13   -1.368  1.015   -0.625
H14   1.422   -0.051  -1.300
H15   1.624   1.390   2.157
H16   1.556   -1.012  0.895
H17   -1.245  0.076   1.439
H18   -0.839  -1.609  1.035

SMILES: C#CC[C@H]1C(=O)N[C@H]1CCl